# Computed dissociation curves of methyl formate, COC=O and sulfur dioxide, O=S=O, O···S (isolated molecules, molecules kept rigid in the shapes that they have in contact, zero with the same shapes far apart, machine-learned potential, ±0.4 kJ/mol)

distance (Å): energy (kJ/mol)
- 2.41: -12
- 2.61: -22
- 2.81: -24
- 3.01: -23
- 3.21: -20
- 3.51: -15
- 3.81: -12
- 4.31: -7
- 4.81: -5
- 5.81: -2
- 6.81: -1
- 8.81: 0